Calculated enthalpies of homolysis of CS(=O)C=CCl (gas phase, 298.15 K, ±0.018 eV)

| bond | radicals formed | enthalpy of homolysis (eV) |
| --- | --- | --- |
| C-S | [CH3] + O=[S]C=CCl | 2.216 |
| C-S | C[S]=O + [CH]=CCl | 2.790 |
| C-Cl | [CH]=CS(C)=O + [Cl] | 4.050 |
| C-H | [CH2]S(=O)C=CCl + [H] | 4.446 |
| C-H | CS(=O)C=[C]Cl + [H] | 4.730 |
| C-H | CS(=O)[C]=CCl + [H] | 4.760 |